Calculated positions (Å), relaxed positions (Å), forces (meV/Å, ±9) and work on the way back, half of force times distance (meV), a distorted molecule. Atoms in the order of the SMILES, hydrogens last

C=C[C@@H](OC(=O)CCN)c1ccc([N+](=O)[O-])cc1

C1: at (0.860, 0.318, 3.720); relaxed (0.864, 0.307, 3.618); force (1356, 181, -8301); work (425)
C2: at (1.551, 0.382, 2.364); relaxed (1.602, 0.465, 2.522); force (5196, -1807, 16367); work (1351)
C3: at (1.080, 0.707, 1.220); relaxed (1.061, 0.682, 1.139); force (-2073, 1936, -9748); work (390)
O4: at (1.784, -0.207, 0.261); relaxed (1.778, -0.242, 0.289); force (1176, -1774, 1892); work (54)
C5: at (1.858, 0.000, -1.004); relaxed (1.801, 0.085, -1.019); force (-3960, 5999, -2690); work (388)
O6: at (1.300, 1.047, -1.472); relaxed (1.315, 1.097, -1.457); force (1585, -2074, 862); work (-33)
C7: at (2.401, -0.983, -1.905); relaxed (2.508, -0.967, -1.829); force (7166, 2656, -9); work (404)
C8: at (2.419, -0.700, -3.442); relaxed (2.471, -0.668, -3.315); force (-775, 4749, 4972); work (372)
N9: at (1.056, -0.732, -3.739); relaxed (1.095, -0.721, -3.800); force (-1361, -1606, -6108); work (151)
C10: at (-0.307, 0.478, 1.049); relaxed (-0.422, 0.464, 1.006); force (-8173, -1931, -501); work (494)
C11: at (-0.976, -0.923, 1.056); relaxed (-0.944, -0.829, 1.041); force (6154, 3557, 197); work (264)
C12: at (-2.259, -1.077, 0.908); relaxed (-2.310, -1.038, 0.936); force (-6288, 441, -285); work (165)
C13: at (-3.296, 0.027, 0.766); relaxed (-3.139, 0.066, 0.805); force (9331, 2628, -638); work (771)
N14: at (-4.634, -0.167, 0.561); relaxed (-4.588, -0.147, 0.698); force (2759, 4310, 2469); work (276)
O15: at (-5.283, 0.829, 0.703); relaxed (-5.300, 0.840, 0.585); force (-2932, 2068, -1154); work (104)
O16: at (-4.925, -1.255, 0.741); relaxed (-4.995, -1.299, 0.731); force (-4114, -7793, -364); work (317)
C17: at (-2.688, 1.367, 0.741); relaxed (-2.651, 1.362, 0.768); force (-213, -3279, 676); work (13)
C18: at (-1.306, 1.525, 0.950); relaxed (-1.278, 1.552, 0.865); force (4418, 1651, -954); work (125)
H19: at (1.476, 0.205, 4.531); relaxed (1.333, 0.195, 4.584); force (929, -272, 1915); work (-14)
H20: at (-0.207, 0.293, 3.642); relaxed (-0.216, 0.294, 3.582); force (-393, 109, 750); work (-21)
H21: at (2.735, 0.396, 2.576); relaxed (2.684, 0.477, 2.587); force (-2696, -79, -1022); work (60)
H22: at (1.225, 1.730, 0.868); relaxed (1.302, 1.693, 0.806); force (667, 177, 37); work (21)
H23: at (2.078, -1.858, -1.576); relaxed (2.026, -1.924, -1.623); force (-1612, -4325, 644); work (170)
H24: at (3.618, -1.019, -1.509); relaxed (3.533, -1.037, -1.461); force (-2929, -12, -1045); work (100)
H25: at (2.961, -1.469, -3.819); relaxed (3.043, -1.438, -3.833); force (1542, -1897, -1820); work (47)
H26: at (2.831, 0.399, -3.570); relaxed (2.963, 0.292, -3.501); force (21, -2326, 30); work (127)
H27: at (0.527, 0.028, -3.451); relaxed (0.602, 0.105, -3.487); force (-533, 1759, 1586); work (19)
H28: at (1.008, -0.531, -4.811); relaxed (1.078, -0.709, -4.809); force (-238, -991, 2091); work (82)
H29: at (-0.247, -1.751, 1.109); relaxed (-0.275, -1.671, 1.146); force (-814, 260, 121); work (24)
H30: at (-2.671, -2.076, 0.998); relaxed (-2.737, -2.028, 0.958); force (-11, 44, -302); work (7)
H31: at (-3.270, 2.238, 0.666); relaxed (-3.333, 2.189, 0.654); force (-803, 749, -270); work (9)
H32: at (-0.705, 2.657, 0.806); relaxed (-0.870, 2.551, 0.815); force (-2382, -3109, 604); work (364)

Sum of the work: 7025 meV. Energy above the relaxed shape: 7233 meV